Conformers (computed, gas phase, atoms numbered as in the SMILES, hydrogens last, from a machine-learned potential, ±0.1 kcal/mol)

CC(C)C[C@H](Cl)N=O:

conformer: shape | energy above the lowest (kcal/mol)
1: C1-C2-C4-C5 -59°; C2-C4-C5-Cl6 -61°; C4-C5-N7-O8 -107° | 0.00
2: C1-C2-C4-C5 61°; C2-C4-C5-Cl6 179°; C4-C5-N7-O8 -118° | 0.29
3: C1-C2-C4-C5 180°; C2-C4-C5-Cl6 -61°; C4-C5-N7-O8 -4° | 1.23
4: C1-C2-C4-C5 -177°; C2-C4-C5-Cl6 -174°; C4-C5-N7-O8 13° | 1.94
5: C1-C2-C4-C5 62°; C2-C4-C5-Cl6 -87°; C4-C5-N7-O8 -115° | 2.02

O=Cc1ccccc1[N+](=O)[O-]:

1: O1-C2-C3-C4 21°; C7-C8-N9-O10 -149° | 0.00
2: O1-C2-C3-C4 166°; C7-C8-N9-O10 -68° | 2.92